Vibrations, calculated (isolated molecules, harmonic)

CCOC[P@](C)[C@]1(C)C[C@@H]2CCN[C@](N)(C(C)(C)C)[C@@]2(C=O)O1, C17H33N2O3P

Harmonic vibrations (cm^-1): 25, 42, 63, 74, 88, 98, 106, 114, 130, 160, 172, 182, 191, 205, 215, 220, 232, 244, 245, 258, 262, 268, 282, 292, 305, 316, 323, 331, 337, 353, 367, 375, 380, 395, 410, 422, 438, 459, 468, 491, 498, 501, 537, 579, 590, 668, 704, 711, 747, 759, 774, 810, 818, 821, 855, 870, 883, 888, 892, 904, 908, 931, 940, 948, 950, 951, 958, 962, 1005, 1015, 1024, 1039, 1045, 1052, 1078, 1091, 1104, 1117, 1128, 1151, 1156, 1165, 1188, 1203, 1208, 1225, 1230, 1243, 1256, 1264, 1265, 1274, 1290, 1307, 1314, 1317, 1323, 1352, 1353, 1362, 1389, 1395, 1398, 1405, 1409, 1409, 1422, 1435, 1448, 1468, 1479, 1482, 1486, 1486, 1490, 1491, 1498, 1498, 1500, 1501, 1504, 1511, 1511, 1513, 1524, 1529, 1538, 1626, 1763, 2970, 2972, 3000, 3028, 3034, 3034, 3036, 3040, 3040, 3041, 3044, 3059, 3066, 3078, 3095, 3101, 3102, 3103, 3109, 3111, 3117, 3121, 3123, 3124, 3126, 3126, 3128, 3132, 3137, 3141, 3515, 3550, 3611
Zero-point energy: 13.450 eV
Entropy at 298.15 K (vibrations below 60 cm^-1 counted as 60): 695.7 J/(mol K)
Rotational constants (GHz): 0.358, 0.198, 0.177

CCOC[P@](C)[C@]1(C)C[C@@H]2CCN[C@@](N)(C(C)(C)C)[C@]2(C=O)O1, C17H33N2O3P

Harmonic vibrations (cm^-1): 16, 24, 35, 44, 73, 84, 88, 111, 134, 143, 163, 175, 201, 214, 216, 226, 231, 237, 247, 252, 263, 278, 290, 299, 300, 317, 319, 328, 339, 348, 370, 376, 386, 398, 421, 426, 437, 456, 477, 487, 505, 514, 533, 561, 614, 649, 703, 712, 757, 766, 777, 806, 829, 840, 849, 876, 882, 885, 894, 911, 919, 938, 941, 950, 951, 955, 962, 964, 1003, 1014, 1031, 1048, 1056, 1071, 1074, 1089, 1103, 1108, 1141, 1147, 1148, 1157, 1182, 1202, 1214, 1214, 1245, 1252, 1260, 1265, 1268, 1279, 1295, 1306, 1312, 1318, 1320, 1358, 1377, 1384, 1390, 1393, 1396, 1398, 1405, 1410, 1414, 1419, 1435, 1468, 1476, 1478, 1481, 1484, 1488, 1492, 1494, 1497, 1499, 1499, 1501, 1508, 1510, 1514, 1518, 1528, 1533, 1634, 1760, 2939, 2976, 3003, 3025, 3032, 3033, 3035, 3036, 3039, 3040, 3044, 3046, 3060, 3063, 3076, 3092, 3103, 3104, 3108, 3111, 3120, 3120, 3122, 3122, 3123, 3123, 3131, 3142, 3144, 3155, 3503, 3522, 3600
Zero-point energy: 13.442 eV
Entropy at 298.15 K (vibrations below 60 cm^-1 counted as 60): 703.0 J/(mol K)
Rotational constants (GHz): 0.436, 0.157, 0.145

CCOC[P@](C)[C@@]1(C)C[C@H]2CCN[C@](N)(C(C)(C)C)[C@@]2(C=O)O1, C17H33N2O3P

Harmonic vibrations (cm^-1): 33, 53, 68, 71, 75, 81, 94, 110, 131, 140, 155, 173, 194, 210, 218, 220, 233, 243, 257, 261, 265, 274, 286, 297, 307, 311, 318, 332, 347, 367, 377, 387, 394, 398, 415, 430, 444, 464, 468, 499, 502, 507, 522, 571, 591, 621, 680, 724, 731, 759, 784, 797, 808, 823, 864, 880, 894, 902, 909, 912, 917, 933, 944, 953, 957, 969, 974, 979, 1007, 1031, 1034, 1039, 1046, 1074, 1098, 1105, 1128, 1130, 1132, 1148, 1157, 1164, 1187, 1190, 1192, 1217, 1236, 1252, 1255, 1262, 1271, 1285, 1302, 1305, 1310, 1312, 1323, 1335, 1359, 1374, 1395, 1398, 1400, 1402, 1408, 1413, 1418, 1433, 1442, 1465, 1470, 1476, 1481, 1487, 1487, 1490, 1493, 1496, 1497, 1498, 1504, 1507, 1516, 1527, 1533, 1533, 1540, 1632, 1780, 2900, 2952, 2994, 3003, 3020, 3030, 3031, 3032, 3035, 3040, 3041, 3046, 3052, 3062, 3066, 3080, 3091, 3106, 3111, 3116, 3118, 3119, 3126, 3126, 3127, 3132, 3137, 3137, 3144, 3145, 3484, 3588, 3614
Zero-point energy: 13.452 eV
Entropy at 298.15 K (vibrations below 60 cm^-1 counted as 60): 698.7 J/(mol K)
Rotational constants (GHz): 0.320, 0.235, 0.186

CCOC[P@](C)[C@@]1(F)CC[C@H](C(=O)Nc2cccs2)CCO1, C15H23FNO3PS

Harmonic vibrations (cm^-1): 10, 16, 18, 35, 45, 56, 68, 80, 82, 110, 132, 151, 167, 174, 186, 213, 217, 230, 249, 271, 284, 306, 317, 336, 339, 350, 374, 409, 430, 458, 478, 494, 511, 570, 575, 601, 620, 656, 694, 705, 709, 746, 755, 779, 786, 804, 808, 812, 848, 852, 870, 885, 892, 905, 908, 930, 945, 967, 991, 1014, 1026, 1049, 1054, 1068, 1091, 1099, 1105, 1142, 1148, 1157, 1185, 1194, 1204, 1233, 1240, 1259, 1278, 1286, 1297, 1310, 1314, 1321, 1334, 1350, 1355, 1374, 1381, 1391, 1398, 1403, 1420, 1426, 1472, 1477, 1487, 1490, 1497, 1499, 1500, 1502, 1504, 1520, 1532, 1534, 1604, 1739, 3004, 3007, 3038, 3040, 3044, 3054, 3057, 3061, 3061, 3070, 3088, 3095, 3099, 3106, 3121, 3130, 3130, 3132, 3135, 3205, 3225, 3253, 3632
Zero-point energy: 10.059 eV
Entropy at 298.15 K (vibrations below 60 cm^-1 counted as 60): 687.0 J/(mol K)
Rotational constants (GHz): 0.461, 0.096, 0.086

CCOC[P@](C)[C@@]1(F)CC[C@@H](C(=O)Nc2cccs2)CCO1, C15H23FNO3PS

Harmonic vibrations (cm^-1): 30, 41, 49, 53, 67, 76, 81, 96, 122, 133, 143, 151, 162, 169, 196, 220, 239, 253, 260, 290, 294, 315, 326, 342, 356, 386, 406, 427, 446, 463, 480, 501, 525, 550, 561, 582, 630, 647, 696, 698, 715, 723, 750, 759, 778, 804, 809, 829, 832, 853, 867, 870, 891, 908, 909, 920, 959, 962, 969, 1000, 1006, 1047, 1068, 1069, 1081, 1098, 1104, 1110, 1126, 1160, 1186, 1203, 1212, 1245, 1256, 1262, 1270, 1282, 1305, 1309, 1321, 1325, 1330, 1344, 1364, 1380, 1386, 1394, 1398, 1411, 1421, 1422, 1469, 1474, 1477, 1482, 1488, 1492, 1495, 1499, 1501, 1518, 1527, 1541, 1604, 1727, 3016, 3028, 3040, 3041, 3042, 3043, 3052, 3073, 3078, 3086, 3096, 3096, 3099, 3102, 3117, 3131, 3132, 3138, 3143, 3206, 3224, 3252, 3575
Zero-point energy: 10.078 eV
Entropy at 298.15 K (vibrations below 60 cm^-1 counted as 60): 666.8 J/(mol K)
Rotational constants (GHz): 0.305, 0.224, 0.152

CCOC[P@](C)[C@]1(S(C)(=O)=O)CCO[C@@H]1N, C9H20NO4PS

Harmonic vibrations (cm^-1): 28, 52, 55, 67, 83, 121, 142, 156, 166, 188, 199, 209, 235, 243, 252, 258, 270, 282, 290, 296, 355, 366, 380, 433, 460, 465, 506, 532, 570, 615, 666, 717, 747, 772, 801, 826, 863, 868, 891, 899, 911, 930, 963, 980, 982, 995, 1019, 1057, 1069, 1090, 1115, 1148, 1159, 1172, 1189, 1211, 1246, 1259, 1266, 1303, 1309, 1318, 1328, 1335, 1352, 1357, 1372, 1400, 1403, 1434, 1446, 1458, 1464, 1475, 1478, 1485, 1494, 1498, 1508, 1525, 1529, 1699, 2978, 2997, 3019, 3026, 3027, 3035, 3038, 3049, 3065, 3085, 3114, 3121, 3129, 3136, 3137, 3159, 3172, 3186, 3465, 3589
Zero-point energy: 8.219 eV
Entropy at 298.15 K (vibrations below 60 cm^-1 counted as 60): 581.7 J/(mol K)
Rotational constants (GHz): 0.726, 0.318, 0.290